Enthalpies of homolysis, calculated (isolated molecules, 298.15 K, ±0.02 eV):

NCc1ccc(-c2ccccc2)nc1:

bond	radicals formed	enthalpy of homolysis (eV)
C-N	[NH2] + [CH2]c1ccc(-c2ccccc2)nc1	3.144
C-H	N[CH]c1ccc(-c2ccccc2)nc1 + [H]	3.430
C-C	[CH2]N + [c]1ccc(-c2ccccc2)nc1	4.187
N-H	[NH]Cc1ccc(-c2ccccc2)nc1 + [H]	4.348
C-H	NCc1[c]nc(-c2ccccc2)cc1 + [H]	4.616
C-H	NCc1ccc(-c2[c]cccc2)nc1 + [H]	4.827
C-H	NCc1c[c]c(-c2ccccc2)nc1 + [H]	4.828
C-H	NCc1[c]cc(-c2ccccc2)nc1 + [H]	4.859
C-H	NCc1ccc(-c2c[c]ccc2)nc1 + [H]	4.877
C-H	NCc1ccc(-c2cc[c]cc2)nc1 + [H]	4.892
C-C	NCc1cc[c]nc1 + [c]1ccccc1	4.952

NCc1ccc(Br)nc1:

bond	radicals formed	enthalpy of homolysis (eV)
C-N	[NH2] + [CH2]c1ccc(Br)nc1	3.198
C-Br	NCc1cc[c]nc1 + [Br]	3.375
C-H	N[CH]c1ccc(Br)nc1 + [H]	3.492
C-C	[CH2]N + Brc1cc[c]cn1	4.214
N-H	[NH]Cc1ccc(Br)nc1 + [H]	4.353
C-H	NCc1[c]nc(Br)cc1 + [H]	4.680
C-H	NCc1[c]cc(Br)nc1 + [H]	4.887
C-H	NCc1c[c]c(Br)nc1 + [H]	4.945

NCc1ccc(C(=O)O)cn1:

bond	radicals formed	enthalpy of homolysis (eV)
C-N	[NH2] + [CH2]c1ccc(C(=O)O)cn1	3.224
C-H	N[CH]c1ccc(C(=O)O)cn1 + [H]	3.401
C-C	[CH2]N + O=C(O)c1cc[c]nc1	4.028
N-H	[NH]Cc1ccc(C(=O)O)cn1 + [H]	4.316
C-C	NCc1cc[c]cn1 + O=[C]O	4.650
C-H	NCc1ccc(C(=O)O)[c]n1 + [H]	4.684
C-O	NCc1ccc([C]=O)cn1 + [OH]	4.757
O-H	NCc1ccc(C([O])=O)cn1 + [H]	4.773
C-H	NCc1c[c]c(C(=O)O)cn1 + [H]	4.913
C-H	NCc1[c]cc(C(=O)O)cn1 + [H]	4.917

NCc1ccc(C(N)=O)cn1:

bond	radicals formed	enthalpy of homolysis (eV)
C-N	[NH2] + [CH2]c1ccc(C(N)=O)cn1	3.229
C-H	N[CH]c1ccc(C(N)=O)cn1 + [H]	3.426
C-C	[CH2]N + NC(=O)c1cc[c]nc1	4.026
C-N	NCc1ccc([C]=O)cn1 + [NH2]	4.267
N-H	[NH]Cc1ccc(C(N)=O)cn1 + [H]	4.341
C-C	NCc1cc[c]cn1 + N[C]=O	4.387
C-H	NCc1ccc(C(N)=O)[c]n1 + [H]	4.530
C-H	NCc1c[c]c(C(N)=O)cn1 + [H]	4.787
N-H	[NH]C(=O)c1ccc(CN)nc1 + [H]	4.806
C-H	NCc1[c]cc(C(N)=O)cn1 + [H]	4.904

NCc1ccc(C=O)nc1:

bond	radicals formed	enthalpy of homolysis (eV)
C-N	[NH2] + [CH2]c1ccc(C=O)nc1	3.147
C-H	N[CH]c1ccc(C=O)nc1 + [H]	3.360
C-H	NCc1ccc([C]=O)nc1 + [H]	4.044
C-C	NCc1cc[c]nc1 + [CH]=O	4.094
C-C	[CH2]N + O=Cc1cc[c]cn1	4.195
N-H	[NH]Cc1ccc(C=O)nc1 + [H]	4.348
C-H	NCc1[c]nc(C=O)cc1 + [H]	4.658
C-H	NCc1[c]cc(C=O)nc1 + [H]	4.879
C-H	NCc1c[c]c(C=O)nc1 + [H]	4.975

NCc1ccc(CO)nc1:

bond	radicals formed	enthalpy of homolysis (eV)
C-N	[NH2] + [CH2]c1ccc(CO)nc1	3.201
C-H	NCc1ccc([CH]O)nc1 + [H]	3.458
C-H	N[CH]c1ccc(CO)nc1 + [H]	3.497
C-O	[CH2]c1ccc(CN)cn1 + [OH]	3.676
C-C	[CH2]N + OCc1cc[c]cn1	4.206
C-C	NCc1cc[c]nc1 + [CH2]O	4.250
N-H	[NH]Cc1ccc(CO)nc1 + [H]	4.353
O-H	NCc1ccc(C[O])nc1 + [H]	4.623
C-H	NCc1[c]nc(CO)cc1 + [H]	4.689
C-H	NCc1[c]cc(CO)nc1 + [H]	4.879
C-H	NCc1c[c]c(CO)nc1 + [H]	4.899

NCc1ccc(Cc2ccccc2)cn1:

bond	radicals formed	enthalpy of homolysis (eV)
C-N	[NH2] + [CH2]c1ccc(Cc2ccccc2)cn1	3.243
C-H	N[CH]c1ccc(Cc2ccccc2)cn1 + [H]	3.329
C-H	NCc1ccc([CH]c2ccccc2)cn1 + [H]	3.599
C-C	[CH2]c1ccc(CN)nc1 + [c]1ccccc1	3.947
C-C	NCc1cc[c]cn1 + [CH2]c1ccccc1	3.977
C-C	[CH2]N + [c]1ccc(Cc2ccccc2)cn1	4.008
N-H	[NH]Cc1ccc(Cc2ccccc2)cn1 + [H]	4.335
C-H	NCc1ccc(Cc2ccccc2)[c]n1 + [H]	4.628
C-H	NCc1c[c]c(Cc2ccccc2)cn1 + [H]	4.861
C-H	NCc1[c]cc(Cc2ccccc2)cn1 + [H]	4.882
C-H	NCc1ccc(Cc2c[c]ccc2)cn1 + [H]	4.882
C-H	NCc1ccc(Cc2[c]cccc2)cn1 + [H]	4.883
C-H	NCc1ccc(Cc2cc[c]cc2)cn1 + [H]	4.899

NCc1ccc(Cc2ccccc2)nc1:

bond	radicals formed	enthalpy of homolysis (eV)
C-N	[NH2] + [CH2]c1ccc(Cc2ccccc2)nc1	3.184
C-H	N[CH]c1ccc(Cc2ccccc2)nc1 + [H]	3.485
C-H	NCc1ccc([CH]c2ccccc2)nc1 + [H]	3.543
C-C	NCc1cc[c]nc1 + [CH2]c1ccccc1	3.787
C-C	[CH2]c1ccc(CN)cn1 + [c]1ccccc1	3.979
C-C	[CH2]N + [c]1ccc(Cc2ccccc2)nc1	4.178
N-H	[NH]Cc1ccc(Cc2ccccc2)nc1 + [H]	4.346
C-H	NCc1[c]nc(Cc2ccccc2)cc1 + [H]	4.630
C-H	NCc1[c]cc(Cc2ccccc2)nc1 + [H]	4.853
C-H	NCc1ccc(Cc2c[c]ccc2)nc1 + [H]	4.872
C-H	NCc1ccc(Cc2[c]cccc2)nc1 + [H]	4.877
C-H	NCc1c[c]c(Cc2ccccc2)nc1 + [H]	4.881
C-H	NCc1ccc(Cc2cc[c]cc2)nc1 + [H]	4.889